Computed enthalpies of isomers (isolated molecules, 298.15 K):

C16H22O4S (±1.3 kJ/mol)

| isomer | ΔH relative to the lowest isomer listed (kJ/mol) |
| --- | --- |
| CS[C@H]1CC[C@@H]([C@H](CCOc2ccc(O)cc2)C(=O)O)C1 | 0.0 |
| CS[C@H]1CC[C@H]([C@H](CCOc2ccc(O)cc2)C(=O)O)C1 | 1.1 |
| CS[C@H]1CC[C@@H]([C@@H](CCOc2ccc(O)cc2)C(=O)O)C1 | 2.0 |
| CS[C@H]1CC[C@H]([C@@H](CCOc2ccc(O)cc2)C(=O)O)C1 | 3.5 |

C11H18O3 (±1 kJ/mol)

| isomer | ΔH relative to the lowest isomer listed (kJ/mol) |
| --- | --- |
| CC(=O)OCC(=O)/C=C/CC(C)(C)C | 0.0 |
| CC(=O)OCC(=O)/C=C\CC(C)(C)C | 6.9 |

C9H11NO3 (±2 kJ/mol)

| isomer | ΔH relative to the lowest isomer listed (kJ/mol) |
| --- | --- |
| O=C(OCCCO)c1cccnc1 | 0.0 |
| C=Cc1cc(OCC)oc1C(N)=O | 70.3 |
| C=CC/C(=N/O)c1ccc(OC)o1 | 308.0 |